# Tautomers, calculated (gas phase, 298.15 K, machine-learned potential, ±1.7 kJ/mol)

tautomer A: tautomer B, ΔH (A to B) (kJ/mol), ΔG (A to B) (kJ/mol), B at equilibrium (%)
C#CCN=C(O)OCC: C#CCNC(=O)OCC, -79, -79, >99
C#CCN=C(O)OCO: C#CCNC(=O)OCO, -75, -76, >99
C#CCN=C(O)OCS: C#CCNC(=O)OCS, -78, -79, >99
C#CCOC(O)=NCF: C#CCOC(=O)NCF, -81, -82, >99
C#CCOC(O)=NCO: C#CCOC(=O)NCO, -81, -83, >99
C#CCOC(O)=NCS: C#CCOC(=O)NCS, -80, -82, >99